# Reaction energies, calculated (isolated molecules, 298.15 K, machine-learned potential, ±0.6 kcal/mol)

reaction	type	heat of reaction (kcal/mol)	ΔG (kcal/mol)	log10 K
CC=CC(=O)CC(C)=O + chlorine (ClCl) -> CC=CC(=O)CC(=O)CCl + hydrogen chloride (Cl)	chlorination of a saturated carbon	-24.9	-24.2	17.7
CC=CC(=O)CC(C)=O + hydrogen ([H][H]) -> CC=CC(=O)CC(C)O	hydrogenation of the C=O bond	-16.5	-7.2	5.3
CC=CC(=O)CC(C)=O + hydroxylamine (NO) -> CC=CC(CC(C)=O)=NO + water (O)	oxime formation	-12.3	-10.7	7.8
CC=CC(=O)CC(C)=O + hydrogen cyanide (C#N) -> CC=CC(=O)CC(C)(O)C#N	addition of hydrogen cyanide to the carbonyl group	-12.6	-0.6	0.4
CC=CC(=O)CC(C)=O + bromine (BrBr) -> CC(=O)CC(=O)C(Br)C(C)Br	addition of bromine to the C=C bond	-24.9	-13.2	9.7
CC=CC(=O)CC(C)=O + methanol (CO) -> CC=CC(O)(CC(C)=O)OC	addition of methanol to the carbonyl group	-9.4	3.7	-2.7
CC=CC(=O)CC(C)=O + hydroxylamine (NO) -> CC=CC(=O)CC(C)=NO + water (O)	oxime formation	-11.1	-9.1	6.7
CC=CC(=O)CC(C)=O + hydrogen bromide (Br) -> CCC(Br)C(=O)CC(C)=O	addition of hydrogen bromide to the C=C bond	-13.2	-2.5	1.8
CC=CC(=O)CC(N)=O + 1,3-butadiene (C=CC=C) -> CC1CC=CCC1C(=O)CC(N)=O	Diels-Alder reaction with 1,3-butadiene	-37.0	-21.6	15.8
CC=CC(=O)CC(N)=O + hydrogen ([H][H]) -> CCCC(=O)CC(N)=O	hydrogenation of the C=C bond	-26.4	-17.6	12.9
CC=CC(=O)CC(N)=O + chlorine (ClCl) -> NC(=O)CC(=O)C=CCCl + hydrogen chloride (Cl)	chlorination of a saturated carbon	-25.7	-25.3	18.5
CC=CC(=O)CC(N)=O + methylamine (CN) -> CC=CC(CC(N)=O)=NC + water (O)	imine formation with methylamine	-1.4	-0.2	0.1
CC=CC(=O)CC(N)=O + hydrogen cyanide (C#N) -> CC=CC(O)(C#N)CC(N)=O	addition of hydrogen cyanide to the carbonyl group	-9.3	2.2	-1.6
CC=CC(=O)CC(N)=O + hydrogen ([H][H]) -> CC=CC(O)CC(N)=O	hydrogenation of the C=O bond	-13.4	-4.7	3.5
CC=CC(=O)CC(N)=O + bromine (BrBr) -> CC(Br)C(Br)C(=O)CC(N)=O	addition of bromine to the C=C bond	-24.4	-12.3	9.0
CC=CC(=O)CC(N)=O + hydrogen chloride (Cl) -> CCC(Cl)C(=O)CC(N)=O	addition of hydrogen chloride to the C=C bond	-10.7	0.3	-0.2
CC=CC(=O)CC1CC1 + hydrogen chloride (Cl) -> CCC(Cl)C(=O)CC1CC1	addition of hydrogen chloride to the C=C bond	-11.3	-0.3	0.2
CC=CC(=O)CC1CC1 + hydrogen ([H][H]) -> CC=CC(O)CC1CC1	hydrogenation of the C=O bond	-12.9	-4.2	3.1
CC=CC(=O)CC1CC1 + water (O) -> CC(O)CC(=O)CC1CC1	addition of water to the C=C bond	-11.3	0.5	-0.4
CC=CC(=O)CC1CC1 + methane (C) -> propene (C=CC) + (2-oxopropyl)cyclopropane (CC(=O)CC1CC1)	exchange of groups with methane	5.8	3.4	-2.5
CC=CC(=O)CC1CC1 + methane (C) -> CC=CC + O=CCC1CC1	exchange of groups with methane	10.7	8.9	-6.5
CC=CC(=O)CC1CC1 + hydrogen ([H][H]) -> CCCC(=O)CC1CC1	hydrogenation of the C=C bond	-26.8	-18.0	13.2
CC=CC(=O)CC1CC1 + hydrogen ([H][H]) -> CC=CC(=O)CCCC	opening of the three-membered ring with hydrogen	-36.8	-29.3	21.5
CC=CC(=O)CC1CC1 + bromine (BrBr) -> CC(Br)C(Br)C(=O)CC1CC1	addition of bromine to the C=C bond	-26.0	-14.0	10.3
CC=CC(=O)CC=O + methylamine (CN) -> CC=CC(CC=O)=NC + water (O)	imine formation with methylamine	-0.8	0.4	-0.3
CC=CC(=O)CC=O + methanol (CO) -> CC=CC(O)(CC=O)OC	addition of methanol to the carbonyl group	-8.9	4.2	-3.1
CC=CC(=O)CC=O + hydrogen ([H][H]) -> CCCC(=O)CC=O	hydrogenation of the C=C bond	-26.1	-17.7	13.0
CC=CC(=O)CC=O + hydrogen cyanide (C#N) -> CC=CC(O)(C#N)CC=O	addition of hydrogen cyanide to the carbonyl group	-9.0	2.9	-2.1
CC=CC(=O)CC=O + water (O) -> CC=CC(O)(O)CC=O	hydration of the carbonyl group	-4.8	7.2	-5.3
CC=CC(=O)CC=O + hydrogen ([H][H]) -> CC=CC(=O)CCO	hydrogenation of the C=O bond	-20.5	-11.1	8.1
CC=CC(=O)CC=O + water (O) -> CCC(O)C(=O)CC=O	addition of water to the C=C bond	-8.8	3.0	-2.2
CC=CC(=O)CC=O + hydroxylamine (NO) -> CC=CC(CC=O)=NO + water (O)	oxime formation	-12.5	-10.8	7.9